A molecule relaxed and distorted, computed positions (pm). Atoms in the order of the SMILES, hydrogens last

## C=CC[C@H]1CC[C@@H](OC(F)(F)F)C1

462 zJ higher:
atom x y z
C1 257.5 65.2 223.7
C2 266.1 20.2 85.9
C3 164.1 -74.2 35.8
C4 87.8 -18.7 -82.1
C5 3.5 -116.4 -156.4
C6 -120.4 -48.1 -192.0
C7 -144.9 59.6 -74.4
O8 -196.7 -31.8 40.0
C9 -282.9 27.4 115.9
F10 -381.0 68.5 62.6
F11 -306.0 -58.2 214.3
F12 -228.9 142.5 173.3
C13 2.3 100.8 -43.5
H14 183.2 27.2 279.4
H15 335.1 141.3 251.5
H16 345.5 56.3 31.5
H17 222.6 -163.6 -1.6
H18 95.6 -108.6 107.4
H19 158.8 10.1 -159.0
H20 -22.9 -213.7 -79.0
H21 49.6 -169.8 -232.3
H22 -97.1 10.0 -269.3
H23 -214.1 -112.0 -205.3
H24 -211.2 128.5 -106.6
H25 28.1 188.2 -102.1
H26 9.6 117.6 62.2

Relaxed:
atom x y z
C1 260.7 63.2 219.0
C2 267.4 16.4 94.4
C3 170.3 -80.3 34.7
C4 92.5 -21.2 -82.9
C5 1.8 -125.8 -150.9
C6 -123.4 -48.3 -191.5
C7 -143.1 46.5 -74.8
O8 -195.3 -34.3 34.8
C9 -277.5 29.0 118.2
F10 -390.8 69.1 58.7
F11 -310.0 -53.6 216.3
F12 -223.1 138.9 172.4
C13 -2.2 94.2 -41.4
H14 182.4 31.1 286.5
H15 333.0 134.0 256.7
H16 347.1 51.2 29.4
H17 224.0 -169.0 -0.4
H18 99.4 -113.5 111.0
H19 164.4 16.7 -155.9
H20 -25.3 -203.0 -78.8
H21 50.5 -174.7 -235.1
H22 -104.1 11.5 -280.8
H23 -210.8 -110.4 -209.5
H24 -213.5 126.9 -94.8
H25 18.4 184.3 -99.1
H26 7.4 120.5 63.7